# Isomers, calculated (isolated molecules, 298.15 K, ±3 kJ/mol)

## C4H4F3NO2

isomer,enthalpy above the lowest of these (kJ/mol)
NC(=O)[C@@H]1O[C@H]1C(F)(F)F,0.0
O=C[C@@H]1N[C@H]1OC(F)(F)F,78.6
FC(F)(F)OC1=NOCC1,132.3

## C13H8N4OS

isomer,enthalpy above the lowest of these (kJ/mol)
O=C(c1ccnnc1)c1cccc2cc(S)nnc12,0.0
ONc1nsc(C#Cc2ccnc3ccccc23)n1,64.1